Computed effects of one substituent (gas phase, 298.15 K, ±2 kJ/mol)

Bond dissociation enthalpy:

substituent,molecule,product,bond dissociation enthalpy (kJ/mol)
vinyl,C=CCCCCN[N+](=O)[O-],[CH2]C=C + [CH2]CCN[N+](=O)[O-],310.8
cyano,N#CCCCCN[N+](=O)[O-],[CH2]C#N + [CH2]CCN[N+](=O)[O-],348.2
amino,NCCCCN[N+](=O)[O-],[CH2]N + [CH2]CCN[N+](=O)[O-],357.9
methoxycarbonyl,COC(=O)CCCCN[N+](=O)[O-],[CH2]C(=O)OC + [CH2]CCN[N+](=O)[O-],362.1
H,CCCCN[N+](=O)[O-],[CH3] + [CH2]CCN[N+](=O)[O-],373.4
bromo,O=[N+]([O-])NCCCCBr,[CH2]CCN[N+](=O)[O-] + [CH2]Br,373.7
aminomethyl,NCCCCCN[N+](=O)[O-],[CH2]CN + [CH2]CCN[N+](=O)[O-],377.3
acetoxy,CC(=O)OCCCCN[N+](=O)[O-],[CH2]OC(C)=O + [CH2]CCN[N+](=O)[O-],377.9

Deprotonation enthalpy:

substituent,molecule,product,deprotonation enthalpy (kJ/mol)
cyano,N#Cc1nc2ccc(C(N)=O)cc2[nH]1,N#Cc1nc2ccc(C(N)=O)cc2[n-]1,1331.3
nitro,NC(=O)c1ccc2nc([N+](=O)[O-])[nH]c2c1,NC(=O)c1ccc2nc([N+](=O)[O-])[n-]c2c1,1333.0
methylsulfonyl,CS(=O)(=O)c1nc2ccc(C(N)=O)cc2[nH]1,CS(=O)(=O)c1nc2ccc(C(N)=O)cc2[n-]1,1346.1
trifluoromethyl,NC(=O)c1ccc2nc(C(F)(F)F)[nH]c2c1,NC(=O)c1ccc2nc(C(F)(F)F)[n-]c2c1,1348.5
carboxy,NC(=O)c1ccc2nc(C(=O)O)[nH]c2c1,NC(=O)c1ccc2nc(C(=O)O)[n-]c2c1,1352.3
fluoro,NC(=O)c1ccc2nc(F)[nH]c2c1,NC(=O)c1ccc2nc(F)[n-]c2c1,1358.4
bromo,NC(=O)c1ccc2nc(Br)[nH]c2c1,NC(=O)c1ccc2nc(Br)[n-]c2c1,1359.5
chloro,NC(=O)c1ccc2nc(Cl)[nH]c2c1,NC(=O)c1ccc2nc(Cl)[n-]c2c1,1361.0
acetoxy,CC(=O)Oc1nc2ccc(C(N)=O)cc2[nH]1,CC(=O)Oc1nc2ccc(C(N)=O)cc2[n-]1,1365.3
hydroxymethyl,NC(=O)c1ccc2nc(CO)[nH]c2c1,NC(=O)c1ccc2nc(CO)[n-]c2c1,1371.9
mercapto,NC(=O)c1ccc2nc(S)[nH]c2c1,NC(=O)c1ccc2nc(S)[n-]c2c1,1372.3
formyl,NC(=O)c1ccc2nc(C=O)[nH]c2c1,NC(=O)c1ccc2nc(C=O)[n-]c2c1,1372.9
ethynyl,C#Cc1nc2ccc(C(N)=O)cc2[nH]1,C#Cc1nc2ccc(C(N)=O)cc2[n-]1,1376.5
acetamido,CC(=O)Nc1nc2ccc(C(N)=O)cc2[nH]1,CC(=O)Nc1nc2ccc(C(N)=O)cc2[n-]1,1377.2
phenyl,NC(=O)c1ccc2nc(-c3ccccc3)[nH]c2c1,NC(=O)c1ccc2nc(-c3ccccc3)[n-]c2c1,1377.4
methylthio,CSc1nc2ccc(C(N)=O)cc2[nH]1,CSc1nc2ccc(C(N)=O)cc2[n-]1,1383.5
methoxycarbonyl,COC(=O)c1nc2ccc(C(N)=O)cc2[nH]1,COC(=O)c1nc2ccc(C(N)=O)cc2[n-]1,1383.7
acetyl,CC(=O)c1nc2ccc(C(N)=O)cc2[nH]1,CC(=O)c1nc2ccc(C(N)=O)cc2[n-]1,1385.4
carbamoyl,NC(=O)c1ccc2nc(C(N)=O)[nH]c2c1,NC(=O)c1ccc2nc(C(N)=O)[n-]c2c1,1386.0
hydroxy,NC(=O)c1ccc2nc(O)[nH]c2c1,NC(=O)c1ccc2nc(O)[n-]c2c1,1387.4
vinyl,C=Cc1nc2ccc(C(N)=O)cc2[nH]1,C=Cc1nc2ccc(C(N)=O)cc2[n-]1,1388.0
dimethylamino,CN(C)c1nc2ccc(C(N)=O)cc2[nH]1,CN(C)c1nc2ccc(C(N)=O)cc2[n-]1,1393.5
amino,NC(=O)c1ccc2nc(N)[nH]c2c1,NC(=O)c1ccc2nc(N)[n-]c2c1,1393.8
H,NC(=O)c1ccc2nc[nH]c2c1,NC(=O)c1ccc2nc[n-]c2c1,1395.5
tert-butyl,CC(C)(C)c1nc2ccc(C(N)=O)cc2[nH]1,CC(C)(C)c1nc2ccc(C(N)=O)cc2[n-]1,1395.6
methoxy,COc1nc2ccc(C(N)=O)cc2[nH]1,COc1nc2ccc(C(N)=O)cc2[n-]1,1395.7
aminomethyl,NCc1nc2ccc(C(N)=O)cc2[nH]1,NCc1nc2ccc(C(N)=O)cc2[n-]1,1395.7
isopropyl,CC(C)c1nc2ccc(C(N)=O)cc2[nH]1,CC(C)c1nc2ccc(C(N)=O)cc2[n-]1,1397.0
cyclopropyl,NC(=O)c1ccc2nc(C3CC3)[nH]c2c1,NC(=O)c1ccc2nc(C3CC3)[n-]c2c1,1397.3
ethyl,CCc1nc2ccc(C(N)=O)cc2[nH]1,CCc1nc2ccc(C(N)=O)cc2[n-]1,1399.8
methyl,Cc1nc2ccc(C(N)=O)cc2[nH]1,Cc1nc2ccc(C(N)=O)cc2[n-]1,1402.2

Proton affinity:

substituent,molecule,product,proton affinity (kJ/mol)
nitro,CN1CCC([N+](=O)[O-])CC1,C[NH+]1CCC([N+](=O)[O-])CC1,934.4
cyano,CN1CCC(C#N)CC1,C[NH+]1CCC(C#N)CC1,937.2
trifluoromethyl,CN1CCC(C(F)(F)F)CC1,C[NH+]1CCC(C(F)(F)F)CC1,938.7
chloro,CN1CCC(Cl)CC1,C[NH+]1CCC(Cl)CC1,953.2
bromo,CN1CCC(Br)CC1,C[NH+]1CCC(Br)CC1,953.2
fluoro,CN1CCC(F)CC1,C[NH+]1CCC(F)CC1,954.7
mercapto,CN1CCC(S)CC1,C[NH+]1CCC(S)CC1,957.8
formyl,CN1CCC(C=O)CC1,C[NH+]1CCC(C=O)CC1,961.0
acetoxy,CC(=O)OC1CCN(C)CC1,CC(=O)OC1CC[NH+](C)CC1,963.2
ethynyl,C#CC1CCN(C)CC1,C#CC1CC[NH+](C)CC1,966.2
vinyl,C=CC1CCN(C)CC1,C=CC1CC[NH+](C)CC1,967.7
carboxy,CN1CCC(C(=O)O)CC1,C[NH+]1CCC(C(=O)O)CC1,967.8
methylthio,CSC1CCN(C)CC1,CSC1CC[NH+](C)CC1,969.1
H,CN1CCCCC1,C[NH+]1CCCCC1,969.5
phenyl,CN1CCC(c2ccccc2)CC1,C[NH+]1CCC(c2ccccc2)CC1,970.5
dimethylamino,CN1CCC(N(C)C)CC1,CN(C)C1CC[NH+](C)CC1,971.8
methyl,CC1CCN(C)CC1,CC1CC[NH+](C)CC1,971.8
hydroxy,CN1CCC(O)CC1,C[NH+]1CCC(O)CC1,972.3
ethyl,CCC1CCN(C)CC1,CCC1CC[NH+](C)CC1,974.0
benzyl,CN1CCC(Cc2ccccc2)CC1,C[NH+]1CCC(Cc2ccccc2)CC1,974.8
isopropyl,CC(C)C1CCN(C)CC1,CC(C)C1CC[NH+](C)CC1,975.5
methoxy,COC1CCN(C)CC1,COC1CC[NH+](C)CC1,976.4
tert-butyl,CN1CCC(C(C)(C)C)CC1,C[NH+]1CCC(C(C)(C)C)CC1,976.9
acetyl,CC(=O)C1CCN(C)CC1,CC(=O)C1CC[NH+](C)CC1,979.3
amino,CN1CCC(N)CC1,C[NH+]1CCC(N)CC1,980.0
hydroxymethyl,CN1CCC(CO)CC1,C[NH+]1CCC(CO)CC1,984.8
methoxycarbonyl,COC(=O)C1CCN(C)CC1,COC(=O)C1CC[NH+](C)CC1,993.0
acetamido,CC(=O)NC1CCN(C)CC1,CC(=O)NC1CC[NH+](C)CC1,994.3
aminomethyl,CN1CCC(CN)CC1,C[NH+]1CCC(CN)CC1,994.7